Acidities, computed (gas phase, 298.15 K, ±0.6 kcal/mol)

**Cc1nccc(F)c1C(F)(OCNO)c1cccc(C#N)c1**

ion formed,atom,deprotonation enthalpy (kcal/mol)
Cc1nccc(F)c1C(F)(OCN[O-])c1cccc(C#N)c1,O,355.4

**Cc1nccc(NO)n1**

ion formed,atom,deprotonation enthalpy (kcal/mol)
Cc1nccc([N-]O)n1,N,339.1
Cc1nccc(N[O-])n1,O,347.1

**Cc1nccnc1NN**

ion formed,atom,deprotonation enthalpy (kcal/mol)
Cc1nccnc1[N-]N,N,350.1
Cc1nccnc1N[NH-],N,372.5

**Cc1nccnc1Sc1cnnc(C(CO)CCO)n1**

ion formed,atom,deprotonation enthalpy (kcal/mol)
Cc1nccnc1Sc1cnnc(C(C[O-])CCO)n1,O,347.6